Distorted molecules, calculated positions (Å) and forces (meV/Å, ±9). Atoms in the order of the SMILES, hydrogens last

# O=C(O)CCOC(=O)OCC(=O)O

Energy above the relaxed shape: 1012 meV

Positions:
O1 0.015 0.662 3.445
C2 -1.103 0.174 3.228
O3 -1.787 -0.622 4.086
C4 -1.941 0.628 2.031
C5 -1.107 0.991 0.850
O6 -0.346 -0.153 0.493
C7 0.568 0.089 -0.529
O8 0.723 1.218 -1.082
O9 1.108 -1.088 -0.844
C10 2.042 -1.000 -1.902
C11 1.272 -0.890 -3.229
O12 0.021 -0.788 -3.411
O13 2.174 -0.735 -4.206
H14 -1.202 -0.650 4.855
H15 -2.587 1.492 2.286
H16 -2.576 -0.229 1.633
H17 -1.684 1.413 0.069
H18 -0.354 1.833 1.160
H19 2.573 -1.924 -1.950
H20 2.679 -0.154 -1.834
H21 1.652 -0.629 -4.998

Forces:
O1 -2332 -1631 -61
C2 1079 2197 -66
O3 918 556 -451
C4 -987 -1808 -735
C5 2918 2474 1874
O6 1322 201 -1943
C7 -1927 3188 -384
O8 7 -4360 1982
O9 480 757 335
C10 -2104 -574 -1105
C11 -3530 1443 -260
O12 4682 -805 831
O13 -170 -399 345
H14 -80 -306 199
H15 331 -648 150
H16 347 971 1077
H17 -573 -101 -1037
H18 -1284 -1458 -555
H19 510 -497 308
H20 585 670 208
H21 -193 129 -711

# N#C[C@](O)(Cc1ccc(F)cc1)B(O)O

Energy above the relaxed shape: 1552 meV

Positions:
N1 -3.218 2.962 0.312
C2 -2.530 2.083 0.004
C3 -1.550 1.034 -0.332
O4 -2.181 0.046 -1.129
C5 -1.077 0.393 0.998
C6 0.045 -0.582 0.784
C7 -0.216 -1.887 0.364
C8 0.821 -2.780 0.121
C9 2.122 -2.346 0.301
F10 3.430 -3.464 0.001
C11 2.422 -1.064 0.718
C12 1.371 -0.185 0.957
B13 -0.316 1.721 -1.089
O14 0.285 2.861 -0.672
O15 0.117 1.074 -2.197
H16 -1.643 -0.076 -1.917
H17 -0.766 1.184 1.683
H18 -1.944 -0.102 1.438
H19 -1.240 -2.203 0.225
H20 0.633 -3.793 -0.200
H21 3.452 -0.771 0.856
H22 1.592 0.822 1.288
H23 -0.169 3.312 0.042
H24 0.862 1.499 -2.626

Forces:
N1 66 -79 -31
C2 -62 86 51
C3 -4 -47 -34
O4 24 -3 22
C5 -46 20 62
C6 45 9 -16
C7 65 172 57
C8 796 -845 -230
C9 2152 -1878 -513
F10 -3883 3326 895
C11 996 -653 -156
C12 -194 -103 -38
B13 30 63 -56
O14 -3 -44 1
O15 -32 -20 58
H16 -7 2 -14
H17 3 -24 -15
H18 26 3 -15
H19 35 -55 -19
H20 -52 10 0
H21 -25 51 11
H22 55 -21 -5
H23 -7 20 6
H24 25 11 -23

# C/C(=C\[C@H]1CO1)c1ccc(C#N)cc1

Energy above the relaxed shape: 502 meV

Positions:
C1 1.156 1.425 -1.399
C2 0.319 0.877 -0.267
C3 -0.286 1.562 0.660
C4 -0.293 3.023 0.786
C5 -1.434 3.698 1.470
O6 -0.185 3.523 2.134
C7 0.247 -0.604 -0.258
C8 -0.960 -1.282 0.230
C9 -1.020 -2.657 0.264
C10 0.054 -3.421 -0.171
C11 -0.026 -4.903 -0.180
N12 -0.115 -6.034 -0.140
C13 1.158 -2.837 -0.717
C14 1.251 -1.446 -0.753
H15 2.190 1.255 -1.246
H16 0.873 0.990 -2.398
H17 1.027 2.500 -1.483
H18 -0.819 1.068 1.459
H19 0.310 3.605 0.100
H20 -2.220 3.109 1.820
H21 -1.655 4.765 1.165
H22 -1.733 -0.675 0.591
H23 -1.881 -3.134 0.665
H24 1.959 -3.392 -1.071
H25 2.101 -0.965 -1.147

Forces:
C1 -1406 493 -852
C2 1434 -2051 -2063
C3 -869 1518 1453
C4 -333 537 453
C5 1752 2051 -1476
O6 -216 -164 51
C7 -1934 -1848 574
C8 2909 528 -861
C9 -69 518 288
C10 -480 -2289 -357
C11 58 4119 250
N12 -157 -2696 5
C13 -214 1836 360
C14 -1019 624 488
H15 1032 -322 179
H16 194 249 1083
H17 28 71 -62
H18 -28 -187 77
H19 -201 -29 -86
H20 -1194 -778 571
H21 128 -1406 491
H22 -1137 510 356
H23 -548 -347 158
H24 1214 -1083 -597
H25 1054 151 -480

# C=CC/C=C\C=C/CF

Energy above the relaxed shape: 286 meV

Positions:
C1 -0.936 3.486 -1.863
C2 -0.403 2.486 -1.077
C3 -0.006 1.101 -1.506
C4 -0.851 0.068 -0.820
C5 -0.458 -0.821 0.108
C6 0.896 -0.977 0.609
C7 1.291 -1.825 1.572
C8 0.421 -2.764 2.332
F9 0.996 -4.033 2.320
H10 -1.058 3.206 -2.946
H11 -1.193 4.385 -1.529
H12 -0.274 2.713 -0.025
H13 1.050 0.941 -1.294
H14 -0.137 1.015 -2.587
H15 -1.900 0.079 -1.094
H16 -1.218 -1.476 0.513
H17 1.659 -0.346 0.172
H18 2.336 -1.844 1.856
H19 -0.576 -2.853 1.911
H20 0.341 -2.465 3.377

Forces:
C1 1956 -6362 -1778
C2 -868 2011 -628
C3 -127 217 -183
C4 -43 4 26
C5 -11 25 -32
C6 46 -16 33
C7 -20 13 -18
C8 44 -4 -10
F9 -10 6 2
H10 -31 718 1130
H11 -987 3493 1355
H12 63 -113 105
H13 5 30 3
H14 8 -15 -11
H15 15 2 -1
H16 -8 -8 0
H17 -2 3 -2
H18 -5 0 -1
H19 -23 -4 -8
H20 -1 1 17

# O=C(O)C/C(O)=C/OC(F)(F)F

Energy above the relaxed shape: 558 meV

Positions:
O1 -0.882 -3.592 -0.499
C2 -0.457 -2.548 -0.088
O3 -0.653 -2.117 1.172
C4 0.390 -1.585 -0.887
C5 0.003 -0.095 -0.713
O6 -1.331 0.022 -1.171
C7 0.716 0.804 -0.286
O8 0.197 2.103 -0.299
C9 0.306 2.773 0.868
F10 -0.216 3.972 0.695
F11 -0.339 2.166 1.860
F12 1.576 2.910 1.248
H13 -1.188 -2.789 1.610
H14 1.419 -1.674 -0.543
H15 0.340 -1.902 -1.927
H16 -1.553 0.951 -1.045
H17 1.735 0.683 0.042

Forces:
O1 53 24 -30
C2 -58 293 45
O3 18 0 0
C4 328 1278 375
C5 -6355 -8302 -3876
O6 1763 554 753
C7 4372 5751 2677
O8 79 277 100
C9 -22 48 -25
F10 20 -36 0
F11 2 -10 -5
F12 22 -6 5
H13 -6 -6 9
H14 88 -244 -5
H15 -52 241 30
H16 -277 69 -86
H17 26 70 34

# N#CC(O)(O)CC(F)F

Energy above the relaxed shape: 1023 meV

Positions:
N1 -0.995 -3.022 -0.876
C2 -0.776 -1.909 -0.418
C3 -0.489 -0.683 0.275
O4 -1.613 0.088 0.428
O5 0.165 -1.021 1.422
C6 0.448 0.073 -0.755
C7 0.752 1.492 -0.162
F8 1.384 1.485 0.988
F9 1.628 2.098 -1.081
H10 -2.164 -0.413 1.094
H11 0.632 -0.251 1.788
H12 0.027 0.112 -1.659
H13 1.509 -0.412 -0.749
H14 -0.181 2.142 -0.177

Forces:
N1 1077 5739 2073
C2 -1773 -7677 -2315
C3 2073 1240 -2277
O4 -1442 -536 1668
O5 320 83 1322
C6 3687 344 6018
C7 -1579 704 -4069
F8 248 -272 1262
F9 -599 -376 770
H10 555 1002 -1042
H11 -289 -311 -292
H12 -1463 391 -3430
H13 -2100 394 -294
H14 1286 -723 607